**Enthalpies of isomers, calculated (isolated molecules, 298.15 K)**

C7H7F3OS (±0.9 kJ/mol):

isomer	enthalpy above the lowest of these (kJ/mol)
FC(F)(F)O/C=C/C=C/C=C/S	0.0
FC(F)(F)O/C=C/C=C/C=C\S	0.2
FC(F)(F)O/C=C/C=C\C=C\S	5.2
FC(F)(F)O/C=C/C=C\C=C/S	5.7

C16H24FN4OP (±1.4 kJ/mol):

isomer	enthalpy above the lowest of these (kJ/mol)
CP(C)c1cncnc1CC[C@H]1C[C@@]2(F)CCC[C@@]2(C(N)=O)N1	0.0
CP(C)c1cncnc1CC[C@H]1C[C@]2(F)CCC[C@]2(C(N)=O)N1	14.5
CP(C)c1cncnc1CC[C@H]1C[C@@]2(F)CCC[C@]2(C(N)=O)N1	48.9
CP(C)c1cncnc1CC[C@H]1C[C@]2(F)CCC[C@@]2(C(N)=O)N1	51.4

C3H6O3 (±1.2 kJ/mol):

isomer	enthalpy above the lowest of these (kJ/mol)
O[C@H]1COCO1	0.0
OC[C@H]1O[C@H]1O	54.7
CO[C@H]1O[C@H]1O	82.2
C[C@H]1OCOO1	224.3
OC1COOC1	235.5
OC[C@H]1COO1	305.7
CO[C@H]1COO1	326.0
C[C@H]1COOO1	432.0

C14H17F4N3O3 (±1.4 kJ/mol):

isomer	enthalpy above the lowest of these (kJ/mol)
CC(=O)[C@H](CC[C@@H]1CC[C@H](F)CO1)c1ncnc(OC(F)(F)F)n1	0.0
CC(=O)[C@H](CC[C@@H]1CC[C@@H](F)CO1)c1ncnc(OC(F)(F)F)n1	3.3
CC(=O)[C@H](CC[C@H]1CC[C@H](F)CO1)c1ncnc(OC(F)(F)F)n1	7.8
CC(=O)[C@H](CC[C@H]1CC[C@@H](F)CO1)c1ncnc(OC(F)(F)F)n1	9.2

C12H11ClO (±1 kJ/mol):

isomer	enthalpy above the lowest of these (kJ/mol)
C=C/C=C/C(=O)Cc1ccc(Cl)cc1	0.0
C=C/C=C\C(=O)Cc1ccc(Cl)cc1	7.3

C14H28N2SSi (±1.2 kJ/mol):

isomer	enthalpy above the lowest of these (kJ/mol)
CCC(C)(C)[C@]1([Si](C)(C)C)CC[C@@H](C#N)[C@@H](N)S1	0.0
CCC(C)(C)[C@]1([Si](C)(C)C)CC[C@H](C#N)[C@@H](N)S1	3.8
CCC(C)(C)[C@]1([Si](C)(C)C)CC[C@H](C#N)[C@H](N)S1	5.0
CCC(C)(C)[C@]1([Si](C)(C)C)CC[C@@H](C#N)[C@H](N)S1	9.5

C7H14O5 (±2 kJ/mol):

isomer	enthalpy above the lowest of these (kJ/mol)
CO[C@](O)(CCCO)OC(C)=O	0.0
CO[C@](O)(CCCO)CC(=O)O	1.2
CO[C@](O)(CCO)COC(C)=O	29.3
COC(=O)C[C@](O)(CCO)OC	33.2
COC[C@](O)(COC(C)=O)OC	80.4

C9H13FN2 (±2 kJ/mol):

isomer	enthalpy above the lowest of these (kJ/mol)
CC(C)(C)c1nccc(CF)n1	0.0
CCc1cc(F)nc(N(C)C)c1	7.6